## Reaction enthalpies from bond strengths (computed, isolated molecules, 298.15 K, bond dissociation enthalpies in kJ/mol, machine-learned potential, ±3 kJ/mol)

Nc1ccc(C(=O)CCC=O)cc1 + hydrogen peroxide (OO) -> O=CCO + Nc1ccc(C(=O)CO)cc1
Broken: C-C in Nc1ccc(C(=O)CCC=O)cc1 330.7, O-O in hydrogen peroxide (OO) 209.5
Formed: C-O in O=CCO 369.5, C-O in Nc1ccc(C(=O)CO)cc1 381.4
ΔH = 540.2 - 750.9 = -210.7 kJ/mol

O=C(CC(F)(F)F)Nc1cccc(C(=O)O)c1 + ammonia (N) -> NC(F)(F)F + CC(=O)Nc1cccc(C(=O)O)c1
Broken: C-C in O=C(CC(F)(F)F)Nc1cccc(C(=O)O)c1 393.2, N-H in ammonia (N) 448.6
Formed: C-N in NC(F)(F)F 436.3, C-H in CC(=O)Nc1cccc(C(=O)O)c1 409.9
ΔH = 841.8 - 846.2 = -4.4 kJ/mol

C=CCCC(=O)CC(C)C + hydrogen bromide (Br) -> CC(C)Br + C=CCCC(C)=O
Broken: C-C in C=CCCC(=O)CC(C)C 345.3, Br-H in hydrogen bromide (Br) 364.7
Formed: C-Br in CC(C)Br 297.8, C-H in C=CCCC(C)=O 403.6
ΔH = 710.0 - 701.4 = 8.6 kJ/mol